Computed reaction enthalpies from bond strengths (gas phase, 298.15 K, bond dissociation enthalpies in kcal/mol, ±0.5 kcal/mol):

O=C[SiH2]C[N+](=O)[O-] + C -> C[SiH2]C[N+](=O)[O-] + C=O
Broken: Si-C in O=C[SiH2]C[N+](=O)[O-] 71.6, C-H in C 104.7
Formed: Si-C in C[SiH2]C[N+](=O)[O-] 92.1, C-H in C=O 88.1
ΔH = 176.3 - 180.2 = -3.9 kcal/mol